# Reaction enthalpies from bond strengths, calculated (isolated molecules, 298.15 K, bond dissociation enthalpies in kcal/mol, ±0.5 kcal/mol)

C#CCC(=O)CC(=O)CCO + methane (C) → CC(=O)CC(=O)CCO + propyne (C#CC)
Broken: C-C in C#CCC(=O)CC(=O)CCO 73.1, C-H in methane (C) 104.7
Formed: C-C in CC(=O)CC(=O)CCO 85.3, C-H in propyne (C#CC) 91.5
ΔH = 177.8 - 176.8 = 1.0 kcal/mol

C#CCC(=O)CC(=O)c1ccc(Cl)cc1 + hydrogen fluoride (F) → O=C(CF)CC(=O)c1ccc(Cl)cc1 + acetylene (C#C)
Broken: C-C in C#CCC(=O)CC(=O)c1ccc(Cl)cc1 117.8, F-H in hydrogen fluoride (F) 136.3
Formed: C-F in O=C(CF)CC(=O)c1ccc(Cl)cc1 103.6, C-H in acetylene (C#C) 133.2
ΔH = 254.1 - 236.8 = 17.3 kcal/mol

C=CC(=O)CC(=O)C(F)(F)F + water (O) → C=CC(=O)CO + O=CC(F)(F)F
Broken: C-C in C=CC(=O)CC(=O)C(F)(F)F 80.1, O-H in water (O) 118.6
Formed: C-O in C=CC(=O)CO 90.4, C-H in O=CC(F)(F)F 92.4
ΔH = 198.7 - 182.8 = 15.9 kcal/mol

C=CCC(=O)CC(=O)S + methane (C) → 1-butene (C=CCC) + O=CCC(=O)S
Broken: C-C in C=CCC(=O)CC(=O)S 70.2, C-H in methane (C) 104.7
Formed: C-C in 1-butene (C=CCC) 75.0, C-H in O=CCC(=O)S 90.1
ΔH = 174.9 - 165.1 = 9.8 kcal/mol